Conformers (computed, isolated molecules, atoms numbered as in the SMILES, hydrogens last, ±0.4 kJ/mol)

**CO[C@H]1C[C@H](S(C)(=O)=O)CS[C@]1(O)O[C@@H](C)Nc1ncccn1**

conformer	shape	relative energy (kJ/mol)
1	C1-O2-C3-C4 79°; C4-C5-S6-C7 69°; S11-C12-O13-H36 73°; S11-C12-O14-C15 59°; C12-O14-C15-C16 134°; O2 on C3 axial; S6 on C5 equatorial; O13 on C12 equatorial; O14 on C12 axial; hydrogen bond O13-H···O2 2.18 Å	0.00
2	C1-O2-C3-C4 145°; C4-C5-S6-C7 179°; S11-C12-O13-H36 143°; S11-C12-O14-C15 60°; C12-O14-C15-C16 135°; hydrogen bond O13-H···O2 1.92 Å	13.71
3	C1-O2-C3-C4 92°; C4-C5-S6-C7 179°; S11-C12-O13-H36 155°; S11-C12-O14-C15 61°; C12-O14-C15-C16 137°; hydrogen bond O13-H···O2 1.94 Å	14.08
4	C1-O2-C3-C4 139°; C4-C5-S6-C7 -157°; S11-C12-O13-H36 164°; S11-C12-O14-C15 63°; C12-O14-C15-C16 145°; O2 on C3 equatorial; S6 on C5 axial; O13 on C12 axial; O14 on C12 equatorial; hydrogen bond O13-H···O2 2.15 Å	16.31
5	C1-O2-C3-C4 85°; C4-C5-S6-C7 -57°; S11-C12-O13-H36 158°; S11-C12-O14-C15 68°; C12-O14-C15-C16 148°; hydrogen bond O13-H···O2 1.94 Å	16.61

**CO[C@H]1C[C@H](S(C)(=O)=O)CS[C@@]1(O)O[C@H](C)Nc1ncccn1**

conformer	shape	relative energy (kJ/mol)
1	C1-O2-C3-C4 82°; C4-C5-S6-C7 -60°; S11-C12-O13-H36 53°; S11-C12-O14-C15 -86°; C12-O14-C15-C16 -168°; O2 on C3 axial; S6 on C5 equatorial; O13 on C12 axial; O14 on C12 equatorial; hydrogen bond O13-H···N19 1.82 Å	0.00
2	C1-O2-C3-C4 82°; C4-C5-S6-C7 169°; S11-C12-O13-H36 52°; S11-C12-O14-C15 -87°; C12-O14-C15-C16 -167°; O2 on C3 axial; S6 on C5 equatorial; O13 on C12 axial; O14 on C12 equatorial; hydrogen bond O13-H···N19 1.82 Å	0.04
3	C1-O2-C3-C4 75°; C4-C5-S6-C7 171°; S11-C12-O13-H36 52°; S11-C12-O14-C15 168°; C12-O14-C15-C16 -159°; O2 on C3 axial; S6 on C5 equatorial; O13 on C12 axial; O14 on C12 equatorial	16.19
4	C1-O2-C3-C4 77°; C4-C5-S6-C7 71°; S11-C12-O13-H36 175°; S11-C12-O14-C15 167°; C12-O14-C15-C16 -140°; O2 on C3 axial; S6 on C5 equatorial; O13 on C12 axial; O14 on C12 equatorial; hydrogen bond O13-H···N23 1.87 Å	26.81
5	C1-O2-C3-C4 73°; C4-C5-S6-C7 -61°; S11-C12-O13-H36 63°; S11-C12-O14-C15 -168°; C12-O14-C15-C16 -141°; O2 on C3 axial; S6 on C5 equatorial; O13 on C12 axial; O14 on C12 equatorial	28.39

**CO[C@H]1C[C@](S)(C(F)F)CO1**

conformer	shape	relative energy (kJ/mol)
1	C1-O2-C3-C4 178°; C4-C5-S6-H18 -178°; C4-C5-C7-F8 -179°	0.00
2	C1-O2-C3-C4 180°; C4-C5-S6-H18 -179°; C4-C5-C7-F8 -177°	0.89
3	C1-O2-C3-C4 179°; C4-C5-S6-H18 -71°; C4-C5-C7-F8 -57°	1.28
4	C1-O2-C3-C4 179°; C4-C5-S6-H18 -71°; C4-C5-C7-F8 61°	1.41
5	C1-O2-C3-C4 -178°; C4-C5-S6-H18 51°; C4-C5-C7-F8 179°	5.94

**CO[C@H]1C[C@@](S)(C(F)F)CO1**

conformer	shape	relative energy (kJ/mol)
1	C1-O2-C3-C4 179°; C4-C5-S6-H18 178°; C4-C5-C7-F8 -64°	0.00
2	C1-O2-C3-C4 -179°; C4-C5-S6-H18 65°; C4-C5-C7-F8 -69°	0.19
3	C1-O2-C3-C4 176°; C4-C5-S6-H18 65°; C4-C5-C7-F8 -60°	3.33
4	C1-O2-C3-C4 176°; C4-C5-S6-H18 -78°; C4-C5-C7-F8 55°	6.89
5	C1-O2-C3-C4 179°; C4-C5-S6-H18 51°; C4-C5-C7-F8 167°	8.97